Bonds broken and formed, calculated (gas phase, 298.15 K, bond dissociation enthalpies in kcal/mol, ±0.5 kcal/mol):

O=CC=CC=CC(=O)O + C → CC(=O)C=CC=CC=O + O: ΔH 10.4 kcal/mol
  broken: C-O in O=CC=CC=CC(=O)O 109.2, C-H in C 104.7
  formed: C-C in CC(=O)C=CC=CC=O 84.9, O-H in O 118.6